**Bonds broken and formed (calculated, gas phase, 298.15 K, bond dissociation enthalpies in kJ/mol, ±3 kJ/mol)**

COC(=O)C1CC(OC(C)=O)CCC1=O + hydrogen bromide (Br) -> CC(=O)OBr + COC(=O)C1CCCCC1=O
Broken: O-C in COC(=O)C1CC(OC(C)=O)CCC1=O 379.2, Br-H in hydrogen bromide (Br) 364.7
Formed: O-Br in CC(=O)OBr 177.8, C-H in COC(=O)C1CCCCC1=O 416.0
ΔH = 743.9 - 593.8 = 150.1 kJ/mol